**Torsional profiles (computed, isolated molecules, the rest relaxed at each angle, atoms numbered as in the SMILES, hydrogens last, ±0.1 kcal/mol)**

**O=C1C=C(C(=O)O)C(=O)O1**

C3-C4-C5-O6 angle (degrees)	energy (kcal/mol)
-165	0.6
-150	0.8
-135	1.1
-120	1.7
-105	2.1
-90	2.3
-75	2.0
-60	1.4
-45	0.9
-30	0.4
-15	0.1
0	0.0
15	0.1
30	0.4
45	0.9
60	1.4
75	2.0
90	2.3
105	2.1
120	1.7
135	1.1
150	0.8
165	0.6
180	0.5

**O=[N+]([O-])[C@H]1CC[C@@H](C(F)F)CC1**

O1-N2-C4-C5 angle (degrees)	energy (kcal/mol)
-165	1.0
-150	1.1
-135	1.1
-120	0.8
-105	0.6
-90	0.3
-75	0.0
-60	0.0
-45	0.1
-30	0.2
-15	0.4
0	0.6
15	0.9
30	1.1
45	1.1
60	0.8
75	0.5
90	0.2
105	0.0
120	0.0
135	0.1
150	0.2
165	0.3
180	0.6

**C=CC(=O)CBr**

C2-C3-C5-Br6 angle (degrees)	energy (kcal/mol)
-165	1.7
-150	2.3
-135	2.7
-120	2.6
-105	1.9
-90	0.9
-75	0.2
-60	0.0
-45	0.3
-30	0.9
-15	1.3
0	1.5
15	1.3
30	0.9
45	0.3
60	0.0
75	0.2
90	0.9
105	1.9
120	2.6
135	2.7
150	2.3
165	1.7
180	1.5

**FC(F)(F)OCBr**

C2-O5-C6-Br7 angle (degrees)	energy (kcal/mol)
-165	1.5
-150	1.5
-135	1.3
-120	0.8
-105	0.2
-90	0.0
-75	0.3
-60	0.8
-45	2.2
-30	4.0
-15	5.4
0	5.9
15	5.4
30	4.0
45	2.2
60	0.8
75	0.3
90	0.0
105	0.2
120	0.8
135	1.3
150	1.5
165	1.5
180	1.5

**C#Cc1cc(NC(C)=O)on1**

C4-C5-N6-C7 angle (degrees)	energy (kcal/mol)
-165	0.8
-150	0.8
-135	0.8
-120	1.0
-105	1.3
-90	1.6
-75	1.5
-60	1.1
-45	0.6
-30	0.3
-15	0.1
0	0.0
15	0.1
30	0.3
45	0.6
60	1.1
75	1.5
90	1.6
105	1.3
120	1.0
135	0.8
150	0.8
165	0.8
180	0.8

**O=C1NC(=O)[C@@H]([N+](=O)[O-])[C@@H]1O**

C4-C6-N7-O8 angle (degrees)	energy (kcal/mol)
-165	2.1
-150	1.3
-135	0.5
-120	0.1
-105	0.0
-90	0.3
-75	0.9
-60	1.9
-45	3.1
-30	3.8
-15	3.5
0	2.9
15	2.3
30	1.5
45	0.6
60	0.1
75	0.0
90	0.3
105	0.9
120	1.9
135	3.0
150	3.7
165	3.6
180	2.9